# Computed heats of reaction (gas phase, 298.15 K, machine-learned potential, ±0.6 kcal/mol)

reaction: type | heat of reaction (kcal/mol)
- hydrogen cyanide (C#N) + Cc1csc(CO)n1 ⇌ N#Cc1csc(CO)n1 + methane (C): reverse of the exchange of groups with methane | -3.7
- methanol (CO) + Cc1nc(C#N)cs1 ⇌ N#Cc1csc(CO)n1 + methane (C): reverse of the exchange of groups with methane | -3.6
- N#Cc1csc(C(O)Cl)n1 + hydrogen chloride (Cl) ⇌ N#Cc1csc(CO)n1 + chlorine (ClCl): reverse of the chlorination of a saturated carbon | 31.4
- N#Cc1csc(C=O)n1 + hydrogen ([H][H]) ⇌ N#Cc1csc(CO)n1: reverse of the loss of hydrogen from the alcohol | -17.5
- N#Cc1nc(N)sc1[N+](=O)[O-] + water (O) ⇌ N#Cc1csc(N)n1 + nitric acid (O[N+](=O)[O-]): reverse of the nitration of the aromatic ring with nitric acid | 20.8
- NC(=O)c1csc(N)n1 ⇌ N#Cc1csc(N)n1 + water (O): reverse of the addition of water to the C≡N bond | 23.2
- hydrogen cyanide (C#N) + Cc1csc(N)n1 ⇌ N#Cc1csc(N)n1 + methane (C): reverse of the exchange of groups with methane | -5.2
- N#Cc1nc(N)sc1Cl + hydrogen chloride (Cl) ⇌ N#Cc1csc(N)n1 + chlorine (ClCl): reverse of the chlorination of the aromatic ring | 23.3
- N#Cc1ncsc1Cl + hydrogen chloride (Cl) ⇌ N#Cc1cscn1 + chlorine (ClCl): reverse of the chlorination of the aromatic ring | 23.0
- hydrogen cyanide (C#N) + Cc1cscn1 ⇌ N#Cc1cscn1 + methane (C): reverse of the exchange of groups with methane | -4.2
- N#Cc1csc([N+](=O)[O-])n1 + water (O) ⇌ N#Cc1cscn1 + nitric acid (O[N+](=O)[O-]): reverse of the nitration of the aromatic ring with nitric acid | 20.8
- NC(=O)c1cscn1 ⇌ N#Cc1cscn1 + water (O): reverse of the addition of water to the C≡N bond | 24.1
- COC(O)c1csc(C#N)n1 ⇌ N#Cc1nc(C=O)cs1 + methanol (CO): reverse of the addition of methanol to the carbonyl group | 10.4
- N#Cc1nc(C=O)c([N+](=O)[O-])s1 + water (O) ⇌ N#Cc1nc(C=O)cs1 + nitric acid (O[N+](=O)[O-]): reverse of the nitration of the aromatic ring with nitric acid | 14.4
- N#Cc1nc(C(O)C#N)cs1 ⇌ N#Cc1nc(C=O)cs1 + hydrogen cyanide (C#N): reverse of the addition of hydrogen cyanide to the carbonyl group | 10.4
- N#Cc1nc(C=O)c(Cl)s1 + hydrogen chloride (Cl) ⇌ N#Cc1nc(C=O)cs1 + chlorine (ClCl): reverse of the chlorination of the aromatic ring | 21.7
- N#Cc1nc(C=O)cs1 + hydrogen ([H][H]) ⇌ N#Cc1nc(CO)cs1: reverse of the loss of hydrogen from the alcohol | -17.4
- methanol (CO) + Cc1csc(C#N)n1 ⇌ N#Cc1nc(CO)cs1 + methane (C): reverse of the exchange of groups with methane | -4.2
- N#Cc1nc(C(O)Cl)cs1 + hydrogen chloride (Cl) ⇌ N#Cc1nc(CO)cs1 + chlorine (ClCl): reverse of the chlorination of a saturated carbon | 31.7
- hydrogen cyanide (C#N) + Cc1nc(CO)cs1 ⇌ N#Cc1nc(CO)cs1 + methane (C): reverse of the exchange of groups with methane | -1.5
- N#Cc1nc(F)c(Cl)s1 + hydrogen chloride (Cl) ⇌ N#Cc1nc(F)cs1 + chlorine (ClCl): reverse of the chlorination of the aromatic ring | 21.9
- N#Cc1nc(F)c([N+](=O)[O-])s1 + water (O) ⇌ N#Cc1nc(F)cs1 + nitric acid (O[N+](=O)[O-]): reverse of the nitration of the aromatic ring with nitric acid | 17.7
- NC(=O)c1nc(F)cs1 ⇌ N#Cc1nc(F)cs1 + water (O): reverse of the addition of water to the C≡N bond | 26.8